Computed conformers of C=CN(C)CC=O (isolated molecules, atoms numbered as in the SMILES, hydrogens last, ±0.4 kJ/mol):

conformer: shape | energy above the lowest (kJ/mol)
1: C1-C2-N3-C4 -145°; C2-N3-C5-C6 71°; N3-C5-C6-O7 -161° | 0.00
2: C1-C2-N3-C4 7°; C2-N3-C5-C6 -79°; N3-C5-C6-O7 -139° | 2.46
3: C1-C2-N3-C4 -156°; C2-N3-C5-C6 -66°; N3-C5-C6-O7 171° | 3.84
4: C1-C2-N3-C4 9°; C2-N3-C5-C6 65°; N3-C5-C6-O7 -150° | 4.44